**Calculated bond strengths (gas phase, 298.15 K, some bonds left out, machine-learned potential, ±2 kJ/mol)**

Cc1nnc(C(N)=O)nc1C(N)=O:

bond	radicals formed	bond dissociation enthalpy (kJ/mol)
C-H	[CH2]c1nnc(C(N)=O)nc1C(N)=O + hydrogen atom ([H])	382.3
C-C	Cc1[c]nc(C(N)=O)nn1 + N[C]=O	399.9
C-C	Cc1nn[c]nc1C(N)=O + N[C]=O	417.4
C-N	Cc1nnc(C(N)=O)nc1[C]=O + amino radical ([NH2])	430.9
C-C	methyl radical ([CH3]) + NC(=O)c1[c]nnc(C(N)=O)n1	439.9
C-N	Cc1nnc([C]=O)nc1C(N)=O + amino radical ([NH2])	441.1

Cc1nnc(C)[nH]1:

bond	radicals formed	bond dissociation enthalpy (kJ/mol)
C-H	[CH2]c1nnc(C)[nH]1 + hydrogen atom ([H])	383.4
C-C	methyl radical ([CH3]) + Cc1nn[c][nH]1	467.5

Cc1nnc(C=NOC#N)c(NN)n1:

bond	radicals formed	bond dissociation enthalpy (kJ/mol)
N-O	Cc1nnc(C=[N])c(NN)n1 + N#C[O]	120.4
N-N	Cc1nnc(C=NOC#N)c([NH])n1 + amino radical ([NH2])	300.3
N-H	Cc1nnc(C=NOC#N)c([N]N)n1 + hydrogen atom ([H])	343.6
N-H	Cc1nnc(C=NOC#N)c(N[NH])n1 + hydrogen atom ([H])	350.7
C-O	Cc1nnc(C=N[O])c(NN)n1 + [C]#N	351.8
C-N	Cc1n[c]c(C=NOC#N)nn1 + [NH]N	386.4
C-H	[CH2]c1nnc(C=NOC#N)c(NN)n1 + hydrogen atom ([H])	387.8
C-C	methyl radical ([CH3]) + N#CON=Cc1nn[c]nc1NN	439.9

Cc1nnc(F)s1:

bond	radicals formed	bond dissociation enthalpy (kJ/mol)
C-H	[CH2]c1nnc(F)s1 + hydrogen atom ([H])	382.0
C-C	methyl radical ([CH3]) + Fc1nn[c]s1	449.5
C-F	Cc1nn[c]s1 + fluorine atom ([F])	513.4

Cc1nnc(N(C)C)[nH]1:

bond	radicals formed	bond dissociation enthalpy (kJ/mol)
N-H	CC1=NN=C(N(C)C)[N]1 + hydrogen atom ([H])	330.4
C-H	[CH2]c1nnc(N(C)C)[nH]1 + hydrogen atom ([H])	376.4
C-H	[CH2]N(C)c1nnc(C)[nH]1 + hydrogen atom ([H])	383.0
C-N	Cc1nn[c][nH]1 + C[N]C	432.8
C-C	methyl radical ([CH3]) + CN(C)c1nn[c][nH]1	465.5

Cc1nnc(NC(=O)C2(N)CCC2)s1:

bond	radicals formed	bond dissociation enthalpy (kJ/mol)
C-N	Cc1nnc(NC(=O)[C]2CCC2)s1 + amino radical ([NH2])	352.0
C-N	Cc1nnc([NH])s1 + NC1([C]=O)CCC1	362.4
C-C	Cc1nnc(N[C]=O)s1 + N[C]1CCC1	368.8
C-H	[CH2]c1nnc(NC(=O)C2(N)CCC2)s1 + hydrogen atom ([H])	377.8
N-H	Cc1nnc(NC(=O)C2([NH])CCC2)s1 + hydrogen atom ([H])	417.7
C-H	Cc1nnc(NC(=O)C2(N)[CH]CC2)s1 + hydrogen atom ([H])	420.4
N-H	Cc1nnc([N]C(=O)C2(N)CCC2)s1 + hydrogen atom ([H])	420.7
C-H	Cc1nnc(NC(=O)C2(N)C[CH]C2)s1 + hydrogen atom ([H])	421.6
C-C	methyl radical ([CH3]) + NC1(C(=O)Nc2nn[c]s2)CCC1	444.4
C-N	Cc1nn[c]s1 + [NH]C(=O)C1(N)CCC1	488.7

Cc1nnc(NS(=O)(=O)c2nncs2)s1:

bond	radicals formed	bond dissociation enthalpy (kJ/mol)
N-S	Cc1nnc([NH])s1 + O=[S](=O)c1nncs1	254.9
C-S	Cc1nnc(N[S](=O)=O)s1 + [c]1nncs1	334.7
C-H	[CH2]c1nnc(NS(=O)(=O)c2nncs2)s1 + hydrogen atom ([H])	379.9
N-H	Cc1nnc([N]S(=O)(=O)c2nncs2)s1 + hydrogen atom ([H])	392.5
C-N	Cc1nn[c]s1 + [NH]S(=O)(=O)c1nncs1	441.9
C-C	methyl radical ([CH3]) + O=S(=O)(Nc1nn[c]s1)c1nncs1	450.0
C-H	Cc1nnc(NS(=O)(=O)c2nn[c]s2)s1 + hydrogen atom ([H])	480.0